Calculated conformers (isolated molecules, atoms numbered as in the SMILES, hydrogens last, ±0.004 eV):

COC(=O)NC(=O)NOC(F)(F)F:

conformer: shape, relative energy (eV)
1: C1-O2-C3-O4 0°; O2-C3-N5-C6 178°; C3-N5-C6-O7 -168°; N5-C6-N8-O9 -161°; C6-N8-O9-C10 -113°; hydrogen bond N8-H···O4 1.93 Å, 0.000
2: C1-O2-C3-O4 0°; O2-C3-N5-C6 0°; C3-N5-C6-O7 170°; N5-C6-N8-O9 161°; C6-N8-O9-C10 115°, 0.181
3: C1-O2-C3-O4 0°; O2-C3-N5-C6 179°; C3-N5-C6-O7 -1°; N5-C6-N8-O9 29°; C6-N8-O9-C10 -127°, 0.221

COc1cc(N)cc2c1C[C@H](B(O)O)C2:

1: C1-O2-C3-C4 -3°; C4-C5-N6-H20 -158°; C10-C11-B12-O13 -52°; C11-B12-O13-H26 0°; C11-B12-O14-H27 -1°, 0.000
2: C1-O2-C3-C4 -1°; C4-C5-N6-H20 -30°; C10-C11-B12-O13 154°; C11-B12-O13-H26 -4°; C11-B12-O14-H27 4°, 0.045
3: C1-O2-C3-C4 -1°; C4-C5-N6-H20 -30°; C10-C11-B12-O13 -85°; C11-B12-O13-H26 -3°; C11-B12-O14-H27 3°, 0.048
4: C1-O2-C3-C4 -115°; C4-C5-N6-H20 -27°; C10-C11-B12-O13 -55°; C11-B12-O13-H26 -180°; C11-B12-O14-H27 0°, 0.074
5: C1-O2-C3-C4 0°; C4-C5-N6-H20 30°; C10-C11-B12-O13 77°; C11-B12-O13-H26 -177°; C11-B12-O14-H27 177°, 0.077

C1C[C@H]2CC[C@H]3COCOC[C@]23N1:

1: differs in other angles, 0.000
2: differs in other angles, 0.184
3: differs in other angles, 0.250

C1C[C@H]2CC[C@H]3COCOC[C@@]23N1:

1: differs in other angles, 0.000
2: differs in other angles, 0.142
3: differs in other angles, 0.207
4: differs in other angles, 0.310

C1C[C@H]2CC[C@@H]3COCOC[C@]23N1:

1: differs in other angles, 0.000
2: differs in other angles, 0.113
3: differs in other angles, 0.187
4: differs in other angles, 0.261

O=C[C@]1(CC[C@H]2CNCc3nncnc32)CCN[C@H](O)N1:

1: O1-C2-C3-C4 -123°; C2-C3-C4-C5 63°; C3-C4-C5-C6 -169°; C4-C5-C6-C7 -64°; N18-C19-O20-H40 -127°; C2 on C3 axial; C4 on C3 equatorial; O20 on C19 axial; hydrogen bond O20-H···O1 1.91 Å, 0.000
2: O1-C2-C3-C4 100°; C2-C3-C4-C5 -66°; C3-C4-C5-C6 -174°; C4-C5-C6-C7 -65°; N18-C19-O20-H40 41°; C2 on C3 axial; C4 on C3 equatorial; O20 on C19 axial, 0.036
3: O1-C2-C3-C4 97°; C2-C3-C4-C5 -176°; C3-C4-C5-C6 -147°; C4-C5-C6-C7 -62°; N18-C19-O20-H40 41°; C2 on C3 axial; C4 on C3 equatorial; O20 on C19 axial, 0.045
4: O1-C2-C3-C4 -138°; C2-C3-C4-C5 67°; C3-C4-C5-C6 -164°; C4-C5-C6-C7 -64°; N18-C19-O20-H40 -171°; C2 on C3 equatorial; C4 on C3 axial; O20 on C19 equatorial, 0.056
5: O1-C2-C3-C4 98°; C2-C3-C4-C5 -177°; C3-C4-C5-C6 -73°; C4-C5-C6-C7 115°; N18-C19-O20-H40 40°; C2 on C3 axial; C4 on C3 equatorial; O20 on C19 axial, 0.082